## Bond dissociation enthalpies (calculated, gas phase, 298.15 K, ±2 kJ/mol)

### O=C=Cc1ccc(C(F)(F)F)cc1

bond: radicals formed, bond dissociation enthalpy (kJ/mol)
C-C: [CH]=C=O + FC(F)(F)c1cc[c]cc1, 455.0
C-C: O=C=Cc1cc[c]cc1 + F[C](F)F, 465.9
C-F: O=C=Cc1ccc([C](F)F)cc1 + fluorine atom ([F]), 496.0
C-H: O=C=[C]c1ccc(C(F)(F)F)cc1 + hydrogen atom ([H]), 409.8
C-H: O=C=Cc1[c]cc(C(F)(F)F)cc1 + hydrogen atom ([H]), 475.9
C-H: O=C=Cc1c[c]c(C(F)(F)F)cc1 + hydrogen atom ([H]), 477.5

### O=C=Cc1ccc(F)cc1

C-C: [CH]=C=O + Fc1cc[c]cc1, 453.2
C-F: O=C=Cc1cc[c]cc1 + fluorine atom ([F]), 529.0
C-H: O=C=[C]c1ccc(F)cc1 + hydrogen atom ([H]), 399.6
C-H: O=C=Cc1[c]cc(F)cc1 + hydrogen atom ([H]), 473.0
C-H: O=C=Cc1c[c]c(F)cc1 + hydrogen atom ([H]), 481.9

### O=C=Cc1ccc([N+](=O)[O-])cc1

C-C: [CH]=C=O + O=[N+]([O-])c1cc[c]cc1, 457.2
C-H: O=C=[C]c1ccc([N+](=O)[O-])cc1 + hydrogen atom ([H]), 412.5
C-H: O=C=Cc1[c]cc([N+](=O)[O-])cc1 + hydrogen atom ([H]), 474.7
C-H: O=C=Cc1c[c]c([N+](=O)[O-])cc1 + hydrogen atom ([H]), 483.7
C-N: O=C=Cc1cc[c]cc1 + O=[N+][O-], 312.5